Reaction enthalpies from bond strengths (calculated, isolated molecules, 298.15 K, bond dissociation enthalpies in kJ/mol, ±2 kJ/mol)

N#CC1CC(=O)N(C=O)C1 + ammonia (N) -> NC1CC(=O)N(C=O)C1 + hydrogen cyanide (C#N): ΔH 44.5 kJ/mol
  broken: C-C in N#CC1CC(=O)N(C=O)C1 481.3, N-H in ammonia (N) 448.6
  formed: C-N in NC1CC(=O)N(C=O)C1 357.1, C-H in hydrogen cyanide (C#N) 528.3